Distorted molecules, calculated positions (Å) and forces (kJ/mol/Å, ±0.9). Atoms in the order of the SMILES, hydrogens last

CC(C)c1cccnc1C1CCC1

Energy above the relaxed shape: 352.0 kJ/mol

C1: at (0.779, -0.857, 2.374); force (359.5, -49.4, -418.7)
C2: at (0.820, 0.442, 1.485); force (-520.6, -132.3, -183.6)
C3: at (1.675, 1.521, 1.914); force (61.5, -264.7, 653.0)
C4: at (1.010, 0.148, -0.012); force (582.4, -108.0, 210.9)
C5: at (2.381, -0.211, -0.463); force (-437.3, 102.3, 241.6)
C6: at (2.558, -0.541, -1.740); force (518.6, -51.3, -268.2)
C7: at (1.594, -0.446, -2.690); force (-277.6, 43.9, 302.0)
N8: at (0.326, -0.150, -2.219); force (268.6, -141.1, -642.7)
C9: at (0.146, 0.108, -1.012); force (-700.0, 139.7, 210.4)
C10: at (-1.445, 0.411, -0.746); force (512.6, 29.8, 605.0)
C11: at (-2.288, -0.650, 0.227); force (201.0, 21.7, -583.7)
C12: at (-3.433, -0.234, -0.754); force (72.6, -10.8, 290.6)
C13: at (-2.442, 0.278, -1.708); force (-205.0, -0.9, -556.0)
H14: at (1.877, -1.242, 2.248); force (-163.5, 30.0, 78.3)
H15: at (0.180, -1.674, 1.911); force (-3.3, 90.0, 70.5)
H16: at (0.609, -0.551, 3.337); force (-67.9, 9.9, 228.7)
H17: at (-0.287, 0.791, 1.559); force (156.4, -18.5, -17.3)
H18: at (2.676, 1.153, 1.947); force (99.4, 6.1, 2.8)
H19: at (1.633, 2.382, 1.448); force (-44.3, 390.7, -253.1)
H20: at (1.400, 1.736, 3.083); force (72.1, -28.2, -249.9)
H21: at (3.126, -0.268, 0.257); force (135.4, -4.2, 94.1)
H22: at (3.684, -0.741, -2.087); force (-247.4, 14.5, 67.3)
H23: at (1.770, -0.699, -3.673); force (-7.4, -23.0, -188.9)
H24: at (-1.410, 1.373, -0.149); force (-47.8, -65.6, -88.2)
H25: at (-1.865, -1.627, -0.044); force (-40.0, 1.4, 12.6)
H26: at (-2.226, -0.524, 1.210); force (-33.9, 77.0, 393.5)
H27: at (-3.993, 0.517, -0.259); force (-71.8, 84.7, 15.7)
H28: at (-4.010, -1.059, -0.924); force (-180.1, -172.4, -114.4)
H29: at (-2.752, 1.189, -2.268); force (32.8, -59.8, 12.6)
H30: at (-2.162, -0.514, -2.473); force (-24.8, 88.8, 75.1)

Bond to hydrogen, length, relaxed length, force on H away from its neighbour:
C1–H14 1.170 1.091 -171.7
C1–H15 1.114 1.090 -93.5
C1–H16 1.025 1.089 229.2
C2–H17 1.163 1.090 -155.5
C3–H18 1.067 1.090 91.2
C3–H19 0.980 1.089 465.5
C3–H20 1.220 1.091 -260.7
C5–H21 1.038 1.083 162.7
C6–H22 1.195 1.081 -255.1
C7–H23 1.030 1.083 184.6
C10–H24 1.133 1.092 -103.7
C11–H25 1.099 1.091 -19.8
C11–H26 0.993 1.089 397.2
C12–H27 1.060 1.088 105.3
C12–H28 1.021 1.087 260.1
C13–H29 1.113 1.086 -64.4
C13–H30 1.136 1.087 -118.6

C=C(CF)CO/C=C/[Si](C)(C)C

Energy above the relaxed shape: 318.8 kJ/mol

C1: at (-1.191, 4.511, -0.501); force (0.0, -26.0, 10.9)
C2: at (-0.205, 3.590, -0.609); force (132.5, 81.3, 107.2)
C3: at (1.295, 3.999, -0.824); force (-297.5, 263.5, 382.8)
F4: at (1.701, 3.517, -1.964); force (142.2, -94.3, -212.4)
C5: at (-0.393, 2.104, -0.429); force (-52.5, -57.6, -279.0)
O6: at (0.423, 1.536, 0.612); force (-144.4, -64.7, -58.5)
C7: at (0.350, 0.127, 0.684); force (629.6, 592.4, 619.8)
C8: at (-0.242, -0.720, 0.021); force (-569.8, -36.9, -681.0)
Si9: at (-0.226, -2.413, 0.324); force (369.2, -387.7, -58.1)
C10: at (1.022, -2.687, 1.725); force (78.7, 109.5, -135.3)
C11: at (-1.787, -3.160, 0.694); force (-11.7, -17.0, 375.0)
C12: at (0.510, -3.428, -1.208); force (87.8, 827.8, -115.0)
H13: at (-2.207, 4.131, -0.295); force (50.9, 43.2, -8.8)
H14: at (-1.060, 5.628, -0.571); force (4.6, -147.3, -11.6)
H15: at (1.245, 5.165, -0.805); force (62.2, -183.8, -28.1)
H16: at (1.867, 3.647, 0.097); force (-28.7, 23.4, -145.2)
H17: at (0.098, 1.671, -1.448); force (-162.7, 52.5, 192.3)
H18: at (-1.567, 1.926, -0.372); force (243.4, -25.7, 11.4)
H19: at (1.132, -0.127, 1.523); force (-173.2, 33.0, -148.3)
H20: at (-0.900, -0.255, -0.865); force (118.3, -122.7, 180.9)
H21: at (2.089, -2.383, 1.521); force (-120.8, 42.9, 18.4)
H22: at (1.178, -3.687, 1.937); force (-13.8, -239.1, 18.6)
H23: at (0.626, -2.303, 2.629); force (-1.1, 84.0, 99.1)
H24: at (-2.200, -2.790, 1.654); force (0.8, 48.4, -53.2)
H25: at (-1.788, -4.193, 0.945); force (38.3, -108.9, -51.5)
H26: at (-2.428, -2.948, -0.056); force (-236.7, 42.8, -228.7)
H27: at (1.549, -2.927, -1.467); force (-144.7, -106.8, 95.7)
H28: at (0.021, -3.074, -2.143); force (-35.0, -117.6, 50.0)
H29: at (0.641, -4.368, -0.995); force (34.0, -508.6, 52.7)

Bond to hydrogen, length, relaxed length, force on H away from its neighbour:
C1–H13 1.104 1.081 -63.3
C1–H14 1.127 1.080 -144.8
C3–H15 1.167 1.089 -186.7
C3–H16 1.140 1.089 -138.9
C5–H17 1.211 1.094 -246.5
C5–H18 1.189 1.093 -236.0
C7–H19 1.175 1.081 -228.4
C8–H20 1.198 1.085 -246.5
C10–H21 1.128 1.091 -106.0
C10–H22 1.034 1.091 233.0
C10–H23 1.059 1.092 115.5
C11–H24 1.109 1.090 -30.2
C11–H25 1.063 1.092 93.6
C11–H26 1.009 1.092 329.3
C12–H27 1.182 1.091 -193.4
C12–H28 1.113 1.090 -64.0
C12–H29 0.973 1.091 507.6